Geometry and vibrations, computed (gas phase, Å, at the energy minimum)

O=C/C=C\C[SiH3], C4H8OSi:

14
C4H8OSi
O 1.2397 -1.8329 0.0248
C 1.6370 -1.1011 0.9108
C 0.9585 0.1136 1.3766
C -0.2616 0.5175 0.9752
C -1.1359 -0.1362 -0.0305
Si -0.7494 0.5472 -1.7444
H 2.5812 -1.3357 1.4308
H 1.4917 0.7013 2.1121
H -0.6373 1.4407 1.4026
H -0.9722 -1.2108 -0.0691
H -2.1843 0.0735 0.1837
H -1.6156 -0.1003 -2.7482
H 0.6674 0.3233 -2.0757
H -1.0193 2.0000 -1.7487

Frequencies (harmonic, cm-1): 60, 107, 138, 195, 255, 400, 414, 541, 605, 670, 791, 805, 897, 924, 942, 963, 970, 1010, 1027, 1039, 1172, 1179, 1267, 1420, 1443, 1460, 1646, 1740, 2244, 2256, 2278, 2944, 3060, 3131, 3153, 3184
Zero-point energy: 277 kJ/mol
Entropy at 298.15 K (vibrations below 60 cm^-1 counted as 60): 361.8 J/(mol K)
Rotational constants (GHz): 4.733, 1.847, 1.526

O/C=C/C[SiH3], C3H8OSi:

13
C3H8OSi
O -2.0559 2.1940 -0.1573
C -0.9412 1.5359 0.2707
C -0.7597 0.2159 0.2846
C 0.5137 -0.4365 0.7329
Si 1.3749 -1.3211 -0.6799
H -2.6955 1.5493 -0.4699
H -0.1872 2.2294 0.6151
H -1.5572 -0.4290 -0.0736
H 1.1931 0.3104 1.1490
H 0.3184 -1.1602 1.5285
H 1.7822 -0.3475 -1.7115
H 2.5696 -2.0461 -0.1995
H 0.4447 -2.2946 -1.2892

Frequencies (harmonic, cm-1): 74, 139, 161, 292, 311, 420, 493, 518, 641, 749, 817, 851, 946, 955, 965, 968, 1045, 1133, 1151, 1210, 1278, 1340, 1402, 1451, 1722, 2243, 2245, 2256, 3028, 3081, 3133, 3204, 3827
Zero-point energy: 263 kJ/mol
Entropy at 298.15 K (vibrations below 60 cm^-1 counted as 60): 344.7 J/(mol K)
Rotational constants (GHz): 12.947, 1.485, 1.430

O/C=C\C[SiH3], C3H8OSi:

13
C3H8OSi
O -0.6578 2.2535 -0.1224
C 0.0846 1.5569 -1.0275
C 0.1629 0.2282 -1.1267
C -0.5457 -0.7438 -0.2285
Si 0.5085 -1.1663 1.2683
H -1.0814 1.6369 0.4798
H 0.6160 2.2195 -1.6925
H 0.8131 -0.1656 -1.8940
H -1.5103 -0.3528 0.1106
H -0.7759 -1.6604 -0.7727
H 1.8028 -1.7176 0.8248
H -0.1671 -2.1545 2.1352
H 0.7504 0.0661 2.0457

Frequencies (harmonic, cm-1): 44, 152, 166, 273, 334, 498, 511, 590, 667, 727, 784, 870, 942, 946, 961, 966, 970, 1085, 1156, 1196, 1251, 1347, 1428, 1471, 1711, 2243, 2249, 2260, 3020, 3086, 3197, 3230, 3829
Zero-point energy: 264 kJ/mol
Entropy at 298.15 K (vibrations below 60 cm^-1 counted as 60): 343.6 J/(mol K)
Rotational constants (GHz): 7.709, 2.083, 1.872

[SiH3]/C=C/C[SiH3], C3H10Si2:

15
C3H10Si2
Si -0.4525 2.6176 -0.9078
C 0.4037 1.1929 -0.0964
C -0.2694 0.1841 0.4764
C 0.3477 -1.0191 1.1127
Si 0.2009 -2.5173 -0.0134
H -0.0774 2.7294 -2.3323
H -0.1021 3.8958 -0.2551
H -1.9101 2.4029 -0.8038
H 1.4904 1.1535 -0.0668
H -1.3563 0.1994 0.4553
H 1.4032 -0.8436 1.3271
H -0.1499 -1.2534 2.0565
H 0.9966 -2.2971 -1.2358
H -1.2129 -2.7153 -0.3909
H 0.6883 -3.7298 0.6744

Frequencies (harmonic, cm-1): 61, 101, 132, 147, 210, 278, 381, 522, 603, 624, 643, 731, 785, 844, 880, 938, 955, 956, 965, 967, 978, 1014, 1044, 1134, 1187, 1281, 1345, 1451, 1652, 2242, 2246, 2250, 2250, 2253, 2260, 3037, 3093, 3113, 3126
Zero-point energy: 291 kJ/mol
Entropy at 298.15 K (vibrations below 60 cm^-1 counted as 60): 374.5 J/(mol K)
Rotational constants (GHz): 9.619, 1.011, 0.972

[SiH3]/C=C\C[SiH3], C3H10Si2:

15
C3H10Si2
Si 1.0652 0.8277 -1.8237
C 1.5726 -0.1810 -0.3478
C 0.8715 -0.2708 0.7928
C -0.4463 0.3829 1.0565
Si -1.8473 -0.8604 0.8816
H -0.3055 0.4884 -2.2608
H 1.0887 2.2743 -1.5189
H 1.9983 0.5627 -2.9348
H 2.5010 -0.7397 -0.3990
H 1.2508 -0.8955 1.5965
H -0.6276 1.2149 0.3720
H -0.4776 0.7861 2.0711
H -3.1420 -0.2259 1.2003
H -1.6207 -1.9841 1.8125
H -1.8811 -1.3795 -0.4984

Frequencies (harmonic, cm-1): 37, 57, 131, 162, 191, 354, 460, 528, 601, 622, 637, 715, 764, 798, 873, 934, 955, 962, 965, 967, 972, 996, 1016, 1140, 1183, 1249, 1391, 1460, 1640, 2235, 2240, 2249, 2252, 2260, 2263, 3034, 3086, 3125, 3151
Zero-point energy: 291 kJ/mol
Entropy at 298.15 K (vibrations below 60 cm^-1 counted as 60): 376.1 J/(mol K)
Rotational constants (GHz): 5.718, 1.420, 1.270

[SiH3]C/C=C/Br, C3H7BrSi:

12
C3H7BrSi
Si 0.4590 -0.2447 -1.7432
C 0.8582 -0.0682 0.0861
C -0.3512 -0.3086 0.9338
C -0.9791 0.6564 1.5982
Br -2.5324 0.3391 2.6163
H 1.6878 -0.1065 -2.5499
H -0.1330 -1.5744 -1.9900
H -0.5087 0.7944 -2.1422
H 1.6414 -0.7872 0.3376
H 1.2630 0.9294 0.2657
H -0.7438 -1.3177 0.9756
H -0.6611 1.6880 1.6121

Frequencies (harmonic, cm-1): 65, 129, 130, 236, 281, 348, 518, 615, 711, 732, 812, 870, 944, 962, 965, 968, 1049, 1146, 1196, 1264, 1320, 1450, 1664, 2250, 2254, 2261, 3036, 3091, 3166, 3209
Zero-point energy: 225 kJ/mol
Entropy at 298.15 K (vibrations below 60 cm^-1 counted as 60): 363.8 J/(mol K)
Rotational constants (GHz): 10.675, 0.678, 0.659